## Calculated reaction thermochemistry (isolated molecules, 298.15 K, machine-learned potential, ±0.6 kcal/mol)

| reaction | type | heat of reaction (kcal/mol) | Gibbs energy of reaction (kcal/mol) | log10 K |
| --- | --- | --- | --- | --- |
| CC(C)CC#CCC(C)C + hydrogen, [H][H] -> CC(C)CC=CCC(C)C | hydrogenation of the C#C bond to C=C | -37.8 | -28.8 | 21.1 |
| CC(C)CC#CCC(C)C + chlorine, ClCl -> CC(C)CC#CCC(C)(C)Cl + hydrogen chloride, Cl | chlorination of a saturated carbon | -33.6 | -32.9 | 24.1 |
| CC(C)CC#CCC(F)(F)F + methane, C -> ethane, CC + CCCC#CCC(F)(F)F | exchange of groups with methane | 4.7 | 3.4 | -2.5 |
| CC(C)CC#CCC(F)(F)F + hydrogen, [H][H] -> CC(C)CC=CCC(F)(F)F | hydrogenation of the C#C bond to C=C | -40.4 | -31.3 | 23.0 |
| CC(C)CC#CCC(N)=O + chlorine, ClCl -> CC(C)C(Cl)C#CCC(N)=O + hydrogen chloride, Cl | chlorination of a saturated carbon | -28.1 | -27.3 | 20.0 |
| CC(C)CC#CCC(N)=O + water, O -> CC(C)CC#CCC(=O)O + ammonia, N | hydrolysis of the C(=O)-N bond | 3.5 | 3.7 | -2.7 |
| CC(C)CC#CCCN + methane, C -> C#CCCN + CCC(C)C | exchange of groups with methane | 7.4 | 5.7 | -4.2 |
| CC(C)CC#CCCN + chlorine, ClCl -> CC(C)CC#CCC(N)Cl + hydrogen chloride, Cl | chlorination of a saturated carbon | -35.5 | -34.5 | 25.3 |
| CC(C)CC#CCCO + methane, C -> (2-hydroxyethyl)acetylene, C#CCCO + CCC(C)C | exchange of groups with methane | 7.6 | 5.9 | -4.3 |
| CC(C)CC#CCCO + hydrogen, [H][H] -> CC(C)CC=CCCO | hydrogenation of the C#C bond to C=C | -38.1 | -29.0 | 21.3 |
| CC(C)CC#CCCc1ccccc1 + nitric acid, O[N+](=O)[O-] -> CC(C)CC#CCCc1cccc([N+](=O)[O-])c1 + water, O | nitration of the aromatic ring with nitric acid | -32.0 | -29.8 | 21.8 |
| CC(C)CC#CCCc1ccccc1 + chlorine, ClCl -> CC(C)CC#CCCc1ccc(Cl)cc1 + hydrogen chloride, Cl | chlorination of the aromatic ring | -29.6 | -28.8 | 21.1 |